# Computed conformers (gas phase, atoms numbered as in the SMILES, hydrogens last, machine-learned potential, ±0.1 kcal/mol)

## FC(F)N1CC[C@H]2NCC[C@]2(COC2CCCCCCC2)C1

| conformer | shape | relative energy (kcal/mol) |
| --- | --- | --- |
| 1 | F1-C2-N4-C5 -59°; C10-C11-C12-O13 -65°; C11-C12-O13-C14 -174°; C12-O13-C14-C15 -152°; C2 on N4 equatorial; N8 on C7 equatorial; C10 on C11 equatorial; C12 on C11 axial | 0.00 |
| 2 | F1-C2-N4-C5 -60°; C10-C11-C12-O13 -65°; C11-C12-O13-C14 -162°; C12-O13-C14-C15 -59°; C2 on N4 equatorial; N8 on C7 equatorial; C10 on C11 equatorial; C12 on C11 axial | 1.23 |
| 3 | F1-C2-N4-C5 57°; C10-C11-C12-O13 -66°; C11-C12-O13-C14 -175°; C12-O13-C14-C15 68°; C2 on N4 equatorial; N8 on C7 equatorial; C10 on C11 equatorial; C12 on C11 axial | 3.32 |
| 4 | F1-C2-N4-C5 57°; C10-C11-C12-O13 -62°; C11-C12-O13-C14 -159°; C12-O13-C14-C15 75°; C2 on N4 equatorial; N8 on C7 equatorial; C10 on C11 equatorial; C12 on C11 axial | 3.46 |
| 5 | F1-C2-N4-C5 75°; C10-C11-C12-O13 29°; C11-C12-O13-C14 137°; C12-O13-C14-C15 -158°; C2 on N4 equatorial; N8 on C7 equatorial; C10 on C11 equatorial; C12 on C11 axial | 3.68 |

## FC(F)N1CC[C@H]2NCC[C@@]2(COC2CCCCCCC2)C1

| conformer | shape | relative energy (kcal/mol) |
| --- | --- | --- |
| 1 | F1-C2-N4-C5 51°; C10-C11-C12-O13 64°; C11-C12-O13-C14 178°; C12-O13-C14-C15 -83°; C2 on N4 axial; N8 on C7 axial; C10 on C11 equatorial; C12 on C11 axial | 0.00 |
| 2 | F1-C2-N4-C5 -56°; C10-C11-C12-O13 -172°; C11-C12-O13-C14 -174°; C12-O13-C14-C15 -70° | 1.02 |
| 3 | F1-C2-N4-C5 53°; C10-C11-C12-O13 -58°; C11-C12-O13-C14 -175°; C12-O13-C14-C15 -77°; C2 on N4 axial; N8 on C7 axial; C10 on C11 equatorial; C12 on C11 axial | 1.59 |
| 4 | F1-C2-N4-C5 -55°; C10-C11-C12-O13 -47°; C11-C12-O13-C14 -171°; C12-O13-C14-C15 -148° | 1.83 |
| 5 | F1-C2-N4-C5 -59°; C10-C11-C12-O13 65°; C11-C12-O13-C14 176°; C12-O13-C14-C15 156°; C2 on N4 equatorial; N8 on C7 equatorial; C10 on C11 axial; C12 on C11 equatorial | 2.97 |

## FC(F)N1CCC[C@H]2CNCS[C@H]21

| conformer | shape | relative energy (kcal/mol) |
| --- | --- | --- |
| 1 | F1-C2-N4-C5 -60°; C2 on N4 equatorial; C9 on C8 axial; S12 on C13 equatorial; C7 on C8 equatorial; N4 on C13 axial | 0.00 |
| 2 | F1-C2-N4-C5 -62° | 1.34 |
| 3 | F1-C2-N4-C5 75° | 1.67 |
| 4 | F1-C2-N4-C5 -60° | 4.02 |
| 5 | F1-C2-N4-C5 -161° | 5.65 |

## FC(F)N1CCC[C@H]2CNCS[C@@H]21

| conformer | shape | relative energy (kcal/mol) |
| --- | --- | --- |
| 1 | F1-C2-N4-C5 59°; C2 on N4 equatorial; C9 on C8 equatorial; S12 on C13 equatorial; C7 on C8 equatorial; N4 on C13 equatorial | 0.00 |
| 2 | F1-C2-N4-C5 60°; C2 on N4 axial; C9 on C8 equatorial; S12 on C13 equatorial; C7 on C8 equatorial; N4 on C13 equatorial | 1.58 |
| 3 | F1-C2-N4-C5 -57°; C2 on N4 equatorial; C9 on C8 equatorial; S12 on C13 equatorial; C7 on C8 equatorial; N4 on C13 equatorial | 2.98 |
| 4 | F1-C2-N4-C5 -83°; C2 on N4 equatorial; C9 on C8 equatorial; S12 on C13 equatorial; C7 on C8 equatorial; N4 on C13 equatorial | 3.39 |
| 5 | F1-C2-N4-C5 60° | 5.12 |